# Acidities (computed, isolated molecules, 298.15 K, from a machine-learned potential, ±2 kJ/mol)

## COc1ccc(C(N)=O)nc1

ion formed: atom; deprotonation enthalpy (kJ/mol)
COc1ccc(C([NH-])=O)nc1: N; 1521.6

## COc1ccc(CN)cn1

COc1ccc(C[NH-])cn1: N; 1624.1

## COc1ccc(CN)nc1

COc1ccc(C[NH-])nc1: N; 1631.0

## COc1ccc(CO)nc1

COc1ccc(C[O-])nc1: O; 1553.4